Computed proton affinities (gas phase, 298.15 K, ±0.5 kcal/mol):

**FC(F)(F)N1CCCN1**

| ion formed | atom | proton affinity (kcal/mol) |
| --- | --- | --- |
| FC(F)(F)N1CCC[NH2+]1 | N | 208.6 |
| FC(F)(F)[NH+]1CCCN1 | N | 202.1 |

**FC(F)(F)N1CCNC1**

| ion formed | atom | proton affinity (kcal/mol) |
| --- | --- | --- |
| FC(F)(F)N1CC[NH2+]C1 | N | 214.9 |
| FC(F)(F)[NH+]1CCNC1 | N | 205.1 |

**FC(F)(F)N1CCOC1**

| ion formed | atom | proton affinity (kcal/mol) |
| --- | --- | --- |
| FC(F)(F)[NH+]1CCOC1 | N | 199.3 |
| FC(F)(F)N1CC[OH+]C1 | O | 188.1 |

**FC(F)(F)OC#Cc1c(C#Cc2csnn2)ncc2nocc12**

| ion formed | atom | proton affinity (kcal/mol) |
| --- | --- | --- |
| FC(F)(F)OC#Cc1c(C#Cc2csnn2)[nH+]cc2nocc12 | N | 216.8 |
| FC(F)(F)OC#Cc1c(C#Cc2csn[nH+]2)ncc2nocc12 | N | 212.4 |
| FC(F)(F)OC#Cc1c(C#Cc2csnn2)ncc2[nH+]occ12 | N | 202.5 |
| FC(F)(F)OC#Cc1c(C#Cc2cs[nH+]n2)ncc2nocc12 | N | 202.5 |

**FC(F)(F)OC#Cc1cccs1**

| ion formed | atom | proton affinity (kcal/mol) |
| --- | --- | --- |
| FC(F)(F)[OH+]C#Cc1cccs1 | O | 150.5 |

**FC(F)(F)OC#Cc1cnn(CCl)n1**

| ion formed | atom | proton affinity (kcal/mol) |
| --- | --- | --- |
| FC(F)(F)OC#Cc1cnn(CCl)[nH+]1 | N | 200.1 |
| FC(F)(F)OC#Cc1c[nH+]n(CCl)n1 | N | 198.1 |
| FC(F)(F)[OH+]C#Cc1cnn(CCl)n1 | O | 144.7 |

**FC(F)(F)OC(CCc1nnsn1)C1CCN1**

| ion formed | atom | proton affinity (kcal/mol) |
| --- | --- | --- |
| FC(F)(F)OC(CCc1nnsn1)C1CC[NH2+]1 | N | 229.0 |
| FC(F)(F)OC(CCc1n[nH+]sn1)C1CCN1 | N | 196.6 |

**FC(F)(F)OC1(C(F)(F)F)CCC2SCOC21**

| ion formed | atom | proton affinity (kcal/mol) |
| --- | --- | --- |
| FC(F)(F)OC1(C(F)(F)F)CCC2[SH+]COC21 | S | 192.0 |
| FC(F)(F)OC1(C(F)(F)F)CCC2SC[OH+]C21 | O | 190.0 |

**FC(F)(F)OC1(F)CCCSC1**

| ion formed | atom | proton affinity (kcal/mol) |
| --- | --- | --- |
| FC(F)(F)OC1(F)CCC[SH+]C1 | S | 195.6 |
| FC(F)(F)[OH+]C1(F)CCCSC1 | O | 176.6 |

**FC(F)(F)OC1(F)CCNCO1**

| ion formed | atom | proton affinity (kcal/mol) |
| --- | --- | --- |
| FC(F)(F)OC1(F)CC[NH2+]CO1 | N | 207.3 |

**FC(F)(F)OC12CCCC1COCC2S**

| ion formed | atom | proton affinity (kcal/mol) |
| --- | --- | --- |
| FC(F)(F)OC12CCCC1COCC2[SH2+] | S | 194.2 |
| FC(F)(F)OC12CCCC1C[OH+]CC2S | O | 192.4 |